Conformers, computed (isolated molecules, atoms numbered as in the SMILES, hydrogens last, machine-learned potential, ±0.4 kJ/mol)

Cc1snc(NC(F)F)c1Br:

conformer: shape | relative energy (kJ/mol)
1: N4-C5-N6-C7 17°; C5-N6-C7-F8 82° | 0.00
2: N4-C5-N6-C7 120°; C5-N6-C7-F8 172° | 12.87
3: N4-C5-N6-C7 18°; C5-N6-C7-F8 -66° | 15.40
4: N4-C5-N6-C7 130°; C5-N6-C7-F8 -22° | 26.22

Cc1snc(NCCO)c1NO:

1: N4-C5-N6-C7 -19°; C5-N6-C7-C8 87°; N6-C7-C8-O9 59°; C7-C8-O9-H21 -55°; C5-C10-N11-O12 -125° | 0.00
2: N4-C5-N6-C7 -19°; C5-N6-C7-C8 77°; N6-C7-C8-O9 -85°; C7-C8-O9-H21 42°; C5-C10-N11-O12 70°; hydrogen bond O9-H···N4 1.93 Å | 1.57
3: N4-C5-N6-C7 -99°; C5-N6-C7-C8 51°; N6-C7-C8-O9 51°; C7-C8-O9-H21 -80°; C5-C10-N11-O12 138°; hydrogen bond O9-H···N4 2.24 Å | 2.75
4: N4-C5-N6-C7 10°; C5-N6-C7-C8 -178°; N6-C7-C8-O9 -60°; C7-C8-O9-H21 175°; C5-C10-N11-O12 -165° | 4.83
5: N4-C5-N6-C7 11°; C5-N6-C7-C8 69°; N6-C7-C8-O9 58°; C7-C8-O9-H21 -100°; C5-C10-N11-O12 -176° | 6.64

Cc1snc(S[C@@H]2CC[C@@H]3NCCC[C@@H]3C2)c1N(N)[C@@H](C)CCO:

1: N4-C5-S6-C7 16°; C5-S6-C7-C8 59°; C5-C17-N18-N19 43°; C17-N18-N19-H44 76°; C17-N18-C20-C21 77°; S6 on C7 equatorial; N11 on C10 axial; C14 on C15 equatorial; C9 on C10 equatorial; C16 on C15 axial | 0.00
2: N4-C5-S6-C7 -11°; C5-S6-C7-C8 -74°; C5-C17-N18-N19 59°; C17-N18-N19-H44 76°; C17-N18-C20-C21 -169°; S6 on C7 equatorial; N11 on C10 axial; C14 on C15 equatorial; C9 on C10 equatorial; C16 on C15 axial | 5.18
3: N4-C5-S6-C7 6°; C5-S6-C7-C8 -163°; C5-C17-N18-N19 110°; C17-N18-N19-H44 37°; C17-N18-C20-C21 38°; S6 on C7 equatorial; N11 on C10 axial; C14 on C15 equatorial; C9 on C10 equatorial; C16 on C15 axial | 11.54
4: N4-C5-S6-C7 -7°; C5-S6-C7-C8 -74°; C5-C17-N18-N19 -127°; C17-N18-N19-H44 -105°; C17-N18-C20-C21 -61°; S6 on C7 equatorial; N11 on C10 axial; C14 on C15 equatorial; C9 on C10 equatorial; C16 on C15 axial | 19.27
5: N4-C5-S6-C7 84°; C5-S6-C7-C8 -74°; C5-C17-N18-N19 -59°; C17-N18-N19-H44 -56°; C17-N18-C20-C21 51° | 29.44

Cc1snc(S[C@@H]2CC[C@H]3NCCC[C@@H]3C2)c1N(N)[C@@H](C)CCO:

1: N4-C5-S6-C7 -131°; C5-S6-C7-C8 178°; C5-C17-N18-N19 77°; C17-N18-N19-H44 -59°; C17-N18-C20-C21 57°; S6 on C7 equatorial; N11 on C10 equatorial; C14 on C15 equatorial; C9 on C10 equatorial; C16 on C15 equatorial | 0.00
2: N4-C5-S6-C7 0°; C5-S6-C7-C8 65°; C5-C17-N18-N19 113°; C17-N18-N19-H44 -74°; C17-N18-C20-C21 40°; S6 on C7 equatorial; N11 on C10 equatorial; C14 on C15 equatorial; C9 on C10 equatorial; C16 on C15 equatorial | 5.45
3: N4-C5-S6-C7 -3°; C5-S6-C7-C8 -75°; C5-C17-N18-N19 -125°; C17-N18-N19-H44 140°; C17-N18-C20-C21 -161°; S6 on C7 equatorial; N11 on C10 equatorial; C14 on C15 equatorial; C9 on C10 equatorial; C16 on C15 equatorial | 10.73
4: N4-C5-S6-C7 -12°; C5-S6-C7-C8 -70°; C5-C17-N18-N19 -33°; C17-N18-N19-H44 47°; C17-N18-C20-C21 148° | 26.74
5: N4-C5-S6-C7 -14°; C5-S6-C7-C8 -71°; C5-C17-N18-N19 -41°; C17-N18-N19-H44 39°; C17-N18-C20-C21 157° | 29.63

Cc1sncc1S(C)(=O)=O:

1: C5-C6-S7-C8 -96° | 0.00
2: C5-C6-S7-C8 0° | 13.73

Cc1snnc1CO:

1: N5-C6-C7-O8 -110°; C6-C7-O8-H14 62° | 0.00
2: N5-C6-C7-O8 -112°; C6-C7-O8-H14 63° | 0.26
3: N5-C6-C7-O8 124°; C6-C7-O8-H14 -178° | 4.94